**Effects of one substituent, computed (gas phase, 298.15 K, ±0.6 kcal/mol)**

Bond dissociation enthalpy:

substituent,molecule,product,bond dissociation enthalpy (kcal/mol)
methylsulfonyl,CC(CC(=O)O)OC(=O)CS(C)(=O)=O,CC([CH]C(=O)O)OC(=O)CS(C)(=O)=O + [H],97.6
bromo,CC(CC(=O)O)OC(=O)CBr,CC([CH]C(=O)O)OC(=O)CBr + [H],97.5
mercapto,CC(CC(=O)O)OC(=O)CS,CC([CH]C(=O)O)OC(=O)CS + [H],96.0
H,CC(=O)OC(C)CC(=O)O,CC(=O)OC(C)[CH]C(=O)O + [H],96.1
dimethylamino,CC(CC(=O)O)OC(=O)CN(C)C,CC([CH]C(=O)O)OC(=O)CN(C)C + [H],95.9
cyclopropyl,CC(CC(=O)O)OC(=O)CC1CC1,CC([CH]C(=O)O)OC(=O)CC1CC1 + [H],96.0

substituent,molecule,product,bond dissociation enthalpy (kcal/mol)
isopropenyl,C=C(C)C(Cl)CCS(C)(=O)=O,C=C(C)C(Cl)C[CH]S(C)(=O)=O + [H],101.4
phenyl,CS(=O)(=O)CCC(Cl)c1ccccc1,CS(=O)(=O)[CH]CC(Cl)c1ccccc1 + [H],100.5
4-fluorophenyl,CS(=O)(=O)CCC(Cl)c1ccc(F)cc1,CS(=O)(=O)[CH]CC(Cl)c1ccc(F)cc1 + [H],100.8
4-methylphenyl,Cc1ccc(C(Cl)CCS(C)(=O)=O)cc1,Cc1ccc(C(Cl)C[CH]S(C)(=O)=O)cc1 + [H],100.4
methoxy,COC(Cl)CCS(C)(=O)=O,COC(Cl)C[CH]S(C)(=O)=O + [H],101.1
amino,CS(=O)(=O)CCC(N)Cl,CS(=O)(=O)[CH]CC(N)Cl + [H],100.9
H,CS(=O)(=O)CCCCl,CS(=O)(=O)[CH]CCCl + [H],101.0
fluoromethyl,CS(=O)(=O)CCC(Cl)CF,CS(=O)(=O)[CH]CC(Cl)CF + [H],100.7

Deprotonation enthalpy:

substituent,molecule,product,deprotonation enthalpy (kcal/mol)
nitro,O=C1CC([N+](=O)[O-])CN1C(F)(F)F,O=C1C[C-]([N+](=O)[O-])CN1C(F)(F)F,336.6
carboxy,O=C(O)C1CC(=O)N(C(F)(F)F)C1,O=C(O)[C-]1CC(=O)N(C(F)(F)F)C1,349.8
methylsulfonyl,CS(=O)(=O)C1CC(=O)N(C(F)(F)F)C1,CS(=O)(=O)[C-]1CC(=O)N(C(F)(F)F)C1,350.4
cyano,N#CC1CC(=O)N(C(F)(F)F)C1,N#C[C-]1CC(=O)N(C(F)(F)F)C1,354.4
methoxycarbonyl,COC(=O)C1CC(=O)N(C(F)(F)F)C1,COC(=O)[C-]1CC(=O)N(C(F)(F)F)C1,353.0
carbamoyl,NC(=O)C1CC(=O)N(C(F)(F)F)C1,NC(=O)[C-]1CC(=O)N(C(F)(F)F)C1,356.4
formyl,O=CC1CC(=O)N(C(F)(F)F)C1,O=C[C-]1CC(=O)N(C(F)(F)F)C1,345.9
acetyl,CC(=O)C1CC(=O)N(C(F)(F)F)C1,CC(=O)[C-]1CC(=O)N(C(F)(F)F)C1,349.1